Conformers (calculated, gas phase, atoms numbered as in the SMILES, hydrogens last, ±0.1 kcal/mol)

CC(=O)/C=C\[C@H](O)c1ccc(F)cc1:

{"conformer": "1", "shape": "C1-C2-C4-C5 -161°; C4-C5-C6-O7 -72°; C5-C6-O7-H21 70°; C5-C6-C8-C9 -67°; hydrogen bond O7-H···O3 1.96 Å", "energy_above_the_lowest_kcal_per_mol": 0.00}
{"conformer": "2", "shape": "C1-C2-C4-C5 -164°; C4-C5-C6-O7 -70°; C5-C6-O7-H21 71°; C5-C6-C8-C9 -67°; hydrogen bond O7-H···O3 1.94 Å", "energy_above_the_lowest_kcal_per_mol": 0.05}
{"conformer": "3", "shape": "C1-C2-C4-C5 165°; C4-C5-C6-O7 -144°; C5-C6-O7-H21 -176°; C5-C6-C8-C9 76°", "energy_above_the_lowest_kcal_per_mol": 0.71}
{"conformer": "4", "shape": "C1-C2-C4-C5 170°; C4-C5-C6-O7 -146°; C5-C6-O7-H21 -176°; C5-C6-C8-C9 -103°", "energy_above_the_lowest_kcal_per_mol": 0.72}

CC(=O)/C=C\[C@H](O)c1ccco1:

{"conformer": "1", "shape": "C1-C2-C4-C5 -162°; C4-C5-C6-O7 -70°; C5-C6-O7-H19 71°; C5-C6-C8-C9 126°; hydrogen bond O7-H···O3 1.93 Å", "energy_above_the_lowest_kcal_per_mol": 0.00}
{"conformer": "2", "shape": "C1-C2-C4-C5 168°; C4-C5-C6-O7 49°; C5-C6-O7-H19 -57°; C5-C6-C8-C9 122°; hydrogen bond O7-H···O3 1.77 Å", "energy_above_the_lowest_kcal_per_mol": 0.99}

CC(=O)C[C@H](O)/C=C/C#N:

{"conformer": "1", "shape": "C1-C2-C4-C5 -174°; C2-C4-C5-O6 -62°; C4-C5-O6-H17 64°; C4-C5-C7-C8 121°; hydrogen bond O6-H···O3 2.07 Å", "energy_above_the_lowest_kcal_per_mol": 0.00}
{"conformer": "2", "shape": "C1-C2-C4-C5 157°; C2-C4-C5-O6 60°; C4-C5-O6-H17 -50°; C4-C5-C7-C8 128°; hydrogen bond O6-H···O3 1.95 Å", "energy_above_the_lowest_kcal_per_mol": 1.38}
{"conformer": "3", "shape": "C1-C2-C4-C5 -176°; C2-C4-C5-O6 -61°; C4-C5-O6-H17 64°; C4-C5-C7-C8 -107°; hydrogen bond O6-H···O3 2.08 Å", "energy_above_the_lowest_kcal_per_mol": 1.82}
{"conformer": "4", "shape": "C1-C2-C4-C5 170°; C2-C4-C5-O6 60°; C4-C5-O6-H17 -58°; C4-C5-C7-C8 -112°; hydrogen bond O6-H···O3 2.05 Å", "energy_above_the_lowest_kcal_per_mol": 2.41}